Geometry and vibrations, calculated (gas phase, Å, at the energy minimum)

N#C[C@@](N)(Cc1ccc(N)cc1)[C@H]1CO1, C11H13N3O:

Vibrational wavenumbers, cm⁻¹: 38, 52, 65, 88, 137, 153, 184, 201, 268, 285, 293, 330, 346, 374, 404, 419, 433, 467, 506, 534, 596, 614, 652, 661, 696, 744, 786, 832, 840, 846, 873, 887, 892, 938, 960, 975, 993, 1007, 1035, 1085, 1103, 1121, 1147, 1171, 1174, 1203, 1219, 1240, 1260, 1294, 1307, 1312, 1348, 1362, 1377, 1435, 1473, 1480, 1534, 1561, 1632, 1652, 1658, 1676, 2277, 3049, 3103, 3122, 3144, 3169, 3173, 3185, 3190, 3220, 3496, 3570, 3585, 3674
Zero-point energy: 6.211 eV
Entropy at 298.15 K (vibrations below 60 cm^-1 counted as 60): 494.3 J/(mol K)
Rotational constants (GHz): 1.633, 0.308, 0.287

28
C11H13N3O
C 3.24 0.51 0.82
H 0.49 -0.81 2.31
H 2.94 -0.80 2.49
C 1.21 1.23 -0.28
N -0.83 0.10 -2.94
C -1.07 0.46 0.49
C -1.17 -0.21 -1.88
H 5.00 0.24 1.78
C -3.98 0.02 -1.40
H -4.97 0.30 -1.09
H -0.09 -1.92 -0.13
H 0.73 1.81 -1.06
H 3.18 1.81 -0.89
H 5.09 1.26 0.47
C 1.08 -0.23 1.61
C 2.46 -0.23 1.71
H -1.52 0.22 1.45
H -1.45 1.44 0.18
C 2.59 1.24 -0.18
C -3.10 -0.64 -0.44
N -1.10 -1.91 -0.12
O -3.75 -1.40 -1.45
C -1.59 -0.59 -0.51
H -1.43 -2.60 -0.78
H -3.55 0.57 -2.23
N 4.63 0.46 0.88
H -3.46 -0.83 0.57
C 0.42 0.50 0.61

CS(=O)(=O)[C@@H](Cc1cccnc1)[C@@H]1O[C@@H]2CN(C(N)=O)[C@@H]2S1, C13H17N3O4S2:

Vibrational wavenumbers, cm⁻¹: 26, 38, 48, 55, 68, 80, 89, 111, 129, 156, 164, 194, 205, 216, 224, 249, 262, 303, 320, 345, 366, 388, 408, 439, 457, 476, 505, 510, 521, 568, 586, 592, 624, 644, 660, 712, 718, 728, 755, 784, 810, 824, 826, 865, 894, 903, 913, 946, 949, 964, 976, 980, 987, 1006, 1026, 1045, 1061, 1067, 1094, 1112, 1134, 1147, 1152, 1158, 1180, 1197, 1199, 1210, 1223, 1248, 1254, 1266, 1278, 1287, 1292, 1313, 1341, 1345, 1354, 1361, 1371, 1388, 1408, 1427, 1456, 1462, 1468, 1491, 1510, 1518, 1625, 1639, 1643, 1772, 3044, 3054, 3066, 3067, 3068, 3089, 3108, 3110, 3136, 3167, 3168, 3169, 3180, 3190, 3208, 3535, 3664
Zero-point energy: 8.314 eV
Entropy at 298.15 K (vibrations below 60 cm^-1 counted as 60): 622.6 J/(mol K)
Rotational constants (GHz): 0.348, 0.211, 0.153

39
C13H17N3O4S2
H 3.40 0.48 0.54
N 2.78 1.76 -2.09
H 3.09 2.33 -2.86
H 0.61 2.84 1.47
O 2.60 3.71 -0.89
O -1.30 -2.48 3.30
C 1.67 0.92 1.89
H -1.49 0.61 0.27
H 0.30 -1.08 -4.91
N 0.07 0.20 -3.31
C 2.31 0.52 0.55
H 2.15 1.02 -2.36
S 1.65 -1.07 0.06
O 0.38 0.33 1.90
C 2.41 2.52 -1.01
C -0.16 -0.96 -3.94
C -1.23 -0.62 -1.45
H 2.21 0.73 2.80
H -2.77 -0.58 0.03
O -3.28 -2.29 1.82
C 0.39 -0.99 1.42
C -0.48 0.35 -2.10
C 1.57 2.34 1.33
N 1.78 1.78 -0.01
C -0.95 -1.97 -3.41
H -3.12 -0.40 3.92
H -3.00 0.44 2.35
H -2.08 -2.58 -1.68
C -2.47 -0.17 3.08
H -0.94 -2.37 0.51
H -0.27 1.29 -1.60
H -1.12 -2.88 -3.97
S -2.08 -1.73 2.36
H 0.71 -1.69 2.19
C -1.69 -0.41 -0.03
H 2.38 2.99 1.64
H -1.55 0.31 3.41
C -1.01 -1.37 0.95
C -1.49 -1.80 -2.14

CCc1cccc2cc(O)[nH]c12, C10H11NO:

Vibrational wavenumbers, cm⁻¹: 65, 113, 136, 181, 221, 253, 263, 305, 314, 368, 391, 469, 530, 551, 573, 611, 626, 663, 730, 754, 762, 788, 802, 878, 897, 955, 970, 1021, 1028, 1073, 1093, 1112, 1167, 1178, 1196, 1238, 1266, 1287, 1327, 1362, 1372, 1392, 1414, 1473, 1498, 1503, 1516, 1526, 1545, 1622, 1644, 1673, 3022, 3037, 3080, 3112, 3121, 3171, 3184, 3201, 3253, 3688, 3862
Zero-point energy: 5.172 eV
Entropy at 298.15 K (vibrations below 60 cm^-1 counted as 60): 421.0 J/(mol K)
Rotational constants (GHz): 1.346, 0.852, 0.545

23
C10H11NO
C -0.26 0.31 0.14
H 0.08 4.21 1.42
C -0.88 2.49 -0.24
H 2.37 -2.15 -0.44
H -1.32 3.38 -0.65
C -1.72 0.55 -1.77
C -0.06 2.42 0.85
C -1.02 1.14 -0.71
C -0.16 -1.07 -0.00
H 2.79 -2.36 1.27
H 0.92 0.86 1.85
O 0.43 3.36 1.69
H 0.53 -1.59 1.95
H -0.83 -2.69 -1.22
C 2.19 -1.78 0.57
C -0.87 -1.62 -1.06
C 0.70 -1.90 0.91
H -2.31 1.15 -2.44
H 2.52 -0.75 0.62
H 0.39 -2.94 0.84
H -2.17 -1.30 -2.74
N 0.33 1.13 1.09
C -1.64 -0.83 -1.93